## Calculated reaction energies (isolated molecules, 298.15 K, ±3 kJ/mol)

reaction: reaction enthalpy (kJ/mol) | ΔG (kJ/mol) | log10 K
COP(=O)(C=CCC(N)=O)OC + water, O ⇌ methanol, CO + COP(=O)(O)C=CCC(N)=O: 19.7 | 16.9 | -3.0
C1CNC2CSCC2C1 + chlorine, ClCl ⇌ ClC1SCC2CCCNC21 + hydrogen chloride, Cl: -124.3 | -122.3 | 21.4
C#CC1CCCC1F + chlorine, ClCl ⇌ C#CC1CCC(Cl)C1F + hydrogen chloride, Cl: -120.8 | -116.6 | 20.4